# Conformers, computed (isolated molecules, atoms numbered as in the SMILES, hydrogens last, ±0.4 kJ/mol)

## O=Cc1cc(S)n[nH]1

conformer: shape, ΔE (kJ/mol)
1: O1-C2-C3-C4 180°; C4-C5-S6-H11 -179°, 0.00
2: O1-C2-C3-C4 180°; C4-C5-S6-H11 -1°, 3.46
3: O1-C2-C3-C4 -1°; C4-C5-S6-H11 -179°, 11.49
4: O1-C2-C3-C4 0°; C4-C5-S6-H11 1°, 14.07

12
O=Cc1cc(S)n[nH]1 conformer 1, 0.00 kJ/mol
O 0.443 1.104 -2.853
C 1.036 0.733 -1.863
C 0.347 0.266 -0.664
C 0.817 -0.200 0.550
C -0.349 -0.496 1.281
S -0.420 -1.133 2.909
N -1.452 -0.233 0.577
N -1.000 0.227 -0.597
H 2.134 0.727 -1.814
H 1.841 -0.312 0.856
H -1.755 -1.180 2.939
H -1.641 0.498 -1.322

12
O=Cc1cc(S)n[nH]1 conformer 2, 3.46 kJ/mol
O 1.616 -1.479 2.174
C 0.663 -1.516 1.426
C 0.332 -0.421 0.520
C -0.687 -0.261 -0.403
C -0.453 1.012 -0.957
S -1.339 1.888 -2.190
N 0.622 1.592 -0.421
N 1.076 0.703 0.469
H -0.010 -2.385 1.389
H -1.473 -0.957 -0.636
H -2.241 0.923 -2.390
H 1.894 0.901 1.019

12
O=Cc1cc(S)n[nH]1 conformer 3, 11.49 kJ/mol
O 2.656 1.556 -0.115
C 1.780 1.116 -0.822
C 0.618 0.391 -0.314
C 0.246 0.035 0.968
C -0.972 -0.645 0.799
S -1.951 -1.349 2.066
N -1.334 -0.710 -0.486
N -0.352 -0.076 -1.138
H 1.814 1.245 -1.919
H 0.783 0.245 1.873
H -2.881 -1.814 1.226
H -0.407 0.007 -2.138

12
O=Cc1cc(S)n[nH]1 conformer 4, 14.07 kJ/mol
O -1.734 -0.819 2.239
C -0.652 -1.094 1.775
C -0.091 -0.446 0.593
C -0.582 0.548 -0.232
C 0.428 0.734 -1.191
S 0.499 1.834 -2.552
N 1.468 -0.078 -0.983
N 1.128 -0.782 0.101
H -0.016 -1.872 2.235
H -1.528 1.049 -0.138
H -0.687 2.396 -2.303
H 1.767 -1.470 0.455

## CCO[SiH2]CCO

1: C1-C2-O3-Si4 -178°; C2-O3-Si4-C5 180°; O3-Si4-C5-C6 -45°; Si4-C5-C6-O7 70°; C5-C6-O7-H19 -54°; hydrogen bond O7-H···O3 2.02 Å, 0.00
2: C1-C2-O3-Si4 180°; C2-O3-Si4-C5 -179°; O3-Si4-C5-C6 60°; Si4-C5-C6-O7 176°; C5-C6-O7-H19 61°, 7.46
3: C1-C2-O3-Si4 -179°; C2-O3-Si4-C5 -180°; O3-Si4-C5-C6 -57°; Si4-C5-C6-O7 177°; C5-C6-O7-H19 59°, 7.81
4: C1-C2-O3-Si4 171°; C2-O3-Si4-C5 61°; O3-Si4-C5-C6 55°; Si4-C5-C6-O7 -175°; C5-C6-O7-H19 -59°, 9.14
5: C1-C2-O3-Si4 -179°; C2-O3-Si4-C5 -179°; O3-Si4-C5-C6 -179°; Si4-C5-C6-O7 -176°; C5-C6-O7-H19 -58°, 10.25

19
CCO[SiH2]CCO conformer 1, 0.00 kJ/mol
C 0.172 0.747 -2.785
C -0.751 0.978 -1.614
O -0.151 0.443 -0.438
Si -0.908 0.481 1.026
C 0.253 -0.335 2.225
C 0.863 -1.630 1.684
O 1.783 -1.396 0.636
H 0.338 -0.318 -2.934
H 1.133 1.227 -2.608
H -0.262 1.162 -3.694
H -1.716 0.494 -1.783
H -0.931 2.047 -1.471
H -2.184 -0.264 0.925
H -1.225 1.878 1.400
H 1.060 0.349 2.492
H -0.305 -0.546 3.142
H 1.429 -2.135 2.466
H 0.071 -2.316 1.362
H 1.332 -0.866 -0.030

19
CCO[SiH2]CCO conformer 2, 7.46 kJ/mol
C -2.284 -1.800 -1.170
C -1.623 -0.479 -1.479
O -0.742 -0.143 -0.415
Si 0.149 1.232 -0.429
C 1.151 1.243 1.136
C 2.092 0.056 1.273
O 2.912 0.133 2.431
H -2.842 -1.733 -0.238
H -1.534 -2.581 -1.068
H -2.971 -2.076 -1.970
H -2.375 0.308 -1.594
H -1.061 -0.542 -2.415
H 1.027 1.250 -1.623
H -0.734 2.419 -0.499
H 0.456 1.265 1.981
H 1.731 2.169 1.176
H 2.786 0.022 0.435
H 1.522 -0.877 1.268
H 2.338 0.135 3.199

19
CCO[SiH2]CCO conformer 3, 7.81 kJ/mol
C 0.048 2.566 -1.845
C 0.274 2.213 -0.395
O 0.276 0.797 -0.260
Si 0.478 0.059 1.188
C 0.421 -1.771 0.870
C -0.862 -2.234 0.198
O -0.863 -3.625 -0.094
H -0.910 2.177 -2.183
H 0.834 2.136 -2.463
H 0.052 3.648 -1.976
H -0.515 2.640 0.230
H 1.230 2.615 -0.048
H 1.771 0.448 1.796
H -0.599 0.473 2.119
H 0.548 -2.283 1.830
H 1.274 -2.048 0.246
H -0.983 -1.737 -0.761
H -1.728 -1.976 0.816
H -0.746 -4.100 0.731

19
CCO[SiH2]CCO conformer 4, 9.14 kJ/mol
C 1.911 -2.059 -1.288
C 1.486 -0.789 -0.592
O 0.603 -1.121 0.473
Si 0.114 0.000 1.563
C -0.813 1.394 0.734
C -1.996 0.930 -0.099
O -2.629 1.986 -0.809
H 1.040 -2.584 -1.676
H 2.427 -2.716 -0.592
H 2.580 -1.831 -2.117
H 0.979 -0.121 -1.294
H 2.359 -0.259 -0.199
H -0.753 -0.720 2.511
H 1.281 0.573 2.273
H -0.124 1.956 0.097
H -1.150 2.086 1.514
H -2.721 0.408 0.533
H -1.670 0.227 -0.864
H -2.922 2.638 -0.170